Geometry (calculated, gas phase, Å, at the energy minimum):

COC(=O)c1cccc(/C=C/CC(F)(F)F)c1, C12H11F3O2

28
C12H11F3O2
F -4.5232 3.9455 2.0373
C -3.2783 3.5836 1.7045
H 3.7374 -4.2260 -3.0353
C 1.1435 0.9308 0.7683
C -0.0323 0.3044 0.3368
H -3.2877 1.9493 3.0121
H -3.7772 1.5673 1.3582
C -3.0537 2.1148 1.9597
C 0.0779 -0.8168 -0.4832
O 0.3738 -3.0975 -2.1191
C 1.3250 -1.3145 -0.8532
C 2.4868 -0.6884 -0.4113
H -0.8071 -1.3239 -0.8432
C -1.6559 1.6892 1.6426
F -2.4399 4.3441 2.4226
H 2.1698 -3.8670 -3.8133
H -2.1906 0.3259 0.1593
C 2.6802 -4.0533 -2.8723
H 2.2208 -4.9071 -2.3816
O 2.6061 -2.8978 -2.0307
H 3.4508 -1.0747 -0.7035
H 1.0886 1.8171 1.3848
H -0.8675 2.1520 2.2228
C 1.3563 -2.5186 -1.7252
C 2.3861 0.4378 0.3996
C -1.3705 0.7807 0.7053
H 3.2824 0.9380 0.7378
F -3.1016 3.9053 0.4202

Rotational constants (GHz): 1.440, 0.141, 0.133

COC(=O)c1cccc(/C=C/CC(N)=O)c1, C12H13NO3

29
C12H13NO3
C -0.3339 -0.1791 -0.2228
H -2.3608 2.9295 -1.9291
H -3.5140 1.8849 -2.7470
C 0.4551 -2.4698 -0.1539
H 3.0176 -2.4891 5.2129
C -0.2047 -1.4430 -0.8127
C 0.8864 -1.0090 1.7024
C 0.2285 0.0224 1.0366
C 1.4475 -0.7146 3.0480
H -0.6153 -1.6252 -1.7962
H -1.9214 -0.0706 -2.4858
H 0.1567 0.9865 1.5223
H 3.3224 -0.7625 4.8675
H 1.7855 -1.2539 5.5967
N -0.5720 2.2455 -4.1268
C -1.7806 0.8773 -1.9778
C 2.5735 -1.5486 4.9089
H 1.5151 -3.0583 1.6263
O -2.5868 3.0282 -4.7836
C 1.0021 -2.2627 1.1088
H -0.9302 1.8984 -0.3718
C -1.8951 2.4874 -3.9442
C -2.4520 2.0647 -2.5896
H -0.0171 1.8170 -3.4107
H -0.1418 2.5658 -4.9742
O 1.3893 0.3635 3.5868
O 2.0295 -1.7865 3.6062
C -1.0306 0.9392 -0.8709
H 0.5468 -3.4374 -0.6263

Rotational constants (GHz): 1.607, 0.172, 0.161

COC(=O)c1cccc(/C=C/CN)c1, C11H13NO2

27
C11H13NO2
H 0.2622 2.0239 -2.8192
C -0.6572 0.1044 -0.1690
C -3.0269 0.2721 0.6348
H -3.9446 1.3893 2.8764
H -3.7781 -0.9503 2.1996
H -5.4448 0.7619 2.8319
O 3.1273 -1.5960 0.5869
H -3.2705 1.0666 -0.0609
O 3.9952 -0.4347 -1.1244
H -1.7046 1.4622 -1.4725
C 2.9893 -0.8109 -0.3191
C -1.7995 -0.2569 0.6791
H -1.6012 -1.0301 1.4151
H 5.9494 -0.6544 -1.5515
C -4.1349 -0.1478 1.5448
N -4.6542 1.0202 2.2574
H -4.9563 -0.5544 0.9513
C 1.7030 -0.1545 -0.6716
C -0.7528 1.0079 -1.2351
C 5.2539 -1.0412 -0.8159
H 0.6979 -1.1768 0.9076
C 0.3591 1.3256 -2.0002
C 1.5954 0.7489 -1.7250
H 5.1794 -2.1230 -0.8870
C 0.5841 -0.4719 0.0952
H 5.5661 -0.7716 0.1894
H 2.4634 0.9916 -2.3180

Rotational constants (GHz): 1.885, 0.258, 0.231